Reaction enthalpies from bond strengths, calculated (gas phase, 298.15 K, bond dissociation enthalpies in kJ/mol, machine-learned potential, ±1.8 kJ/mol)

CC(C)CN(C)C + [H][H] -> C + CCCN(C)C: ΔH -45.1 kJ/mol
  broken: C-C in CC(C)CN(C)C 368.7, H-H in [H][H] 435.4
  formed: C-H in C 438.0, C-H in CCCN(C)C 411.2

CC(C)S + CCl -> C + CC(C)(S)Cl: ΔH -26.0 kJ/mol
  broken: H-C in CC(C)S 388.2, C-Cl in CCl 349.7
  formed: H-C in C 438.0, C-Cl in CC(C)(S)Cl 325.9